Reaction energies (calculated, gas phase, 298.15 K, ±0.6 kcal/mol):

| reaction | reaction enthalpy (kcal/mol) |
| --- | --- |
| Cc1cc(CN)[nH]n1 + ClCl (chlorine) = Cc1n[nH]c(CN)c1Cl + Cl (hydrogen chloride) | -27.9 |
| Cc1cc(CN)[nH]n1 + O[N+](=O)[O-] (nitric acid) = Cc1n[nH]c(CN)c1[N+](=O)[O-] + O (water) | -31.7 |
| C=C(C(C)C)C1CC1 + Br (hydrogen bromide) = CC(C)C(CBr)C1CC1 | -15.9 |
| C=C(C(C)C)C1CC1 + C (methane) = C=CC(C)C + CC1CC1 (methylcyclopropane) | 5.2 |
| NC(Cl)C(=O)OCO + C (methane) = CC(N)Cl + O=COCO | 4.3 |
| NC(Cl)C(=O)OCO + ClCl (chlorine) = NC(Cl)(Cl)C(=O)OCO + Cl (hydrogen chloride) | -23.3 |
| COCN1CC1C1CO1 + ClCl (chlorine) = COCN1C(Cl)C1C1CO1 + Cl (hydrogen chloride) | -29.3 |
| COCN1CC1C1CO1 + O (water) = COCN1CC1C(O)CO | -25.1 |
| ClC1CCOC1 + ClCl (chlorine) = ClC1COC(Cl)C1 + Cl (hydrogen chloride) | -33.7 |
| ClC1CCOC1 + ClCl (chlorine) = ClC1COCC1Cl + Cl (hydrogen chloride) | -27.3 |
| C#CCC(=O)N(C)CO + C (methane) = C#CC (propyne) + CC(=O)N(C)CO | -0.2 |
| C#CCC(=O)N(C)CO + ClCl (chlorine) = C#CCC(=O)N(C)C(O)Cl + Cl (hydrogen chloride) | -32.3 |
| CC(=O)C(=O)CS(C)=O + CN (methylamine) = CN=C(C)C(=O)CS(C)=O + O (water) | -4.7 |
| CC(=O)C(=O)CS(C)=O + CO (methanol) = COC(O)(CS(C)=O)C(C)=O | -13.6 |
| Fc1cccc(Cl)n1 + O[N+](=O)[O-] (nitric acid) = O=[N+]([O-])c1ccc(F)nc1Cl + O (water) | -20.8 |
| Fc1cccc(Cl)n1 + ClCl (chlorine) = Fc1nc(Cl)ccc1Cl + Cl (hydrogen chloride) | -25.3 |
| Oc1nc[nH]n1 + O[N+](=O)[O-] (nitric acid) = O=[N+]([O-])c1nc(O)n[nH]1 + O (water) | -22.0 |
| Oc1nc[nH]n1 + ClCl (chlorine) = Oc1n[nH]c(Cl)n1 + Cl (hydrogen chloride) | -26.2 |
| C=CC=CC(=O)B(O)O + [H][H] (hydrogen) = C=CCCC(=O)B(O)O | -21.3 |
| C=CC=CC(=O)B(O)O + O (water) = C=CC=CC(O)(O)B(O)O | -1.2 |
| NCNC(=O)OCBr + O (water) = NCNC(=O)O + OCBr | 1.0 |
| NCNC(=O)OCBr + ClCl (chlorine) = NCNC(=O)OC(Cl)Br + Cl (hydrogen chloride) | -25.0 |
| CS(=O)(=O)CC(O)C#N + ClCl (chlorine) = N#CC(O)CS(=O)(=O)CCl + Cl (hydrogen chloride) | -22.5 |
| CS(=O)(=O)CC(O)C#N = CS(=O)(=O)C=CC#N + O (water) | 12.4 |